Conformers (computed, isolated molecules, atoms numbered as in the SMILES, hydrogens last, ±0.4 kJ/mol):

C1C[C@H]2CC[C@H]3OCOC[C@H]3[C@@H]2O1

conformer: shape | ΔE (kJ/mol)
1: C2 on C3 equatorial; O7 on C6 axial; C10 on C11 equatorial; O13 on C12 equatorial; C5 on C6 equatorial; C12 on C11 axial | 0.00
2: differs in other angles | 24.86

C1C[C@H]2CC[C@H]3OCOC[C@@H]3[C@H]2O1

1: C2 on C3 axial; O7 on C6 equatorial; C10 on C11 equatorial; O13 on C12 equatorial; C5 on C6 equatorial; C12 on C11 equatorial | 0.00
2: differs in other angles | 8.09